Electron affinities of radicals (calculated, isolated molecules, 298.15 K, ±2 kJ/mol)

radical	anion	electron affinity (kJ/mol)
O=C(O)[CH]NC(=O)c1cccc(O)c1	O=C(O)[CH-]NC(=O)c1cccc(O)c1	188.8
[O]c1cccc(C(=O)NCC(=O)O)c1	O=C(O)CNC(=O)c1cccc([O-])c1	286.1
O=C(O)C[N]C(=O)c1cccc(O)c1	O=C(O)C[N-]C(=O)c1cccc(O)c1	368.0
[O]C(=O)CNC(=O)c1cccc(O)c1	O=C([O-])CNC(=O)c1cccc(O)c1	402.6